# Electron affinities of radicals, calculated (isolated molecules, 298.15 K, ±1.8 kJ/mol)

| radical | anion | electron affinity (kJ/mol) |
| --- | --- | --- |
| [NH]c1ccc(Cl)o1 | [NH-]c1ccc(Cl)o1 | 140 |